Acidities (computed, gas phase, 298.15 K, ±0.5 kcal/mol)

O=C(CCl)c1cccc(C2CC2)c1:

| ion formed | atom | deprotonation enthalpy (kcal/mol) |
| --- | --- | --- |
| O=C([CH-]Cl)c1cccc(C2CC2)c1 | C | 351.3 |

O=C(CCl)c1cccc(CO)c1:

| ion formed | atom | deprotonation enthalpy (kcal/mol) |
| --- | --- | --- |
| O=C([CH-]Cl)c1cccc(CO)c1 | C | 348.5 |
| O=C(CCl)c1cccc(C[O-])c1 | O | 358.8 |

O=C(CCl)c1cccc(Cl)c1:

| ion formed | atom | deprotonation enthalpy (kcal/mol) |
| --- | --- | --- |
| O=C([CH-]Cl)c1cccc(Cl)c1 | C | 346.6 |

O=C(CCl)c1cccc(S)c1:

| ion formed | atom | deprotonation enthalpy (kcal/mol) |
| --- | --- | --- |
| O=C(CCl)c1cccc([S-])c1 | S | 329.6 |
| O=C([CH-]Cl)c1cccc(S)c1 | C | 347.9 |